Calculated acidities (isolated molecules, 298.15 K, from a machine-learned potential, ±2 kJ/mol)

COC1(NO)CC(SC)CCN1

| ion formed | atom | deprotonation enthalpy (kJ/mol) |
| --- | --- | --- |
| COC1(NO)CC(SC)CC[N-]1 | N | 1533.0 |
| COC1(N[O-])CC(SC)CCN1 | O | 1537.8 |
| COC1([N-]O)CC(SC)CCN1 | N | 1551.1 |

COC1(NO)Nc2cnnnc2N1

| ion formed | atom | deprotonation enthalpy (kJ/mol) |
| --- | --- | --- |
| COC1(NO)[N-]c2cnnnc2N1 | N | 1383.6 |
| COC1(NO)[N-]c2nnncc2N1 | N | 1394.8 |
| COC1([N-]O)Nc2cnnnc2N1 | N | 1481.0 |

COC1(O)CCOC1[N+](=O)[O-]

| ion formed | atom | deprotonation enthalpy (kJ/mol) |
| --- | --- | --- |
| COC1([O-])CCOC1[N+](=O)[O-] | O | 1437.1 |
| COC1(O)CCO[C-]1[N+](=O)[O-] | C | 1440.7 |

COC1(O)CNC(B(O)O)NC1

| ion formed | atom | deprotonation enthalpy (kJ/mol) |
| --- | --- | --- |
| COC1(O)CNC(B([O-])O)NC1 | O | 1460.0 |
| COC1([O-])CNC(B(O)O)NC1 | O | 1497.1 |
| COC1(O)C[N-]C(B(O)O)NC1 | N | 1567.2 |

COC1(OC(C)(C)C)CCCCCN1

| ion formed | atom | deprotonation enthalpy (kJ/mol) |
| --- | --- | --- |
| COC1(OC(C)(C)C)CCCCC[N-]1 | N | 1567.2 |

COC1(OC2COCO2)COC([N+](=O)[O-])S1

| ion formed | atom | deprotonation enthalpy (kJ/mol) |
| --- | --- | --- |
| COC1(OC2COCO2)CO[C-]([N+](=O)[O-])S1 | C | 1478.9 |